Computed geometry (gas phase, Å, at the energy minimum)

23
C8H4N6O4S
C 0.3965 2.5088 -0.1222
O 2.1793 -1.5759 -0.8518
N -0.4217 -3.3404 -2.3650
H -0.3039 -1.6896 1.2103
N -0.8085 1.0163 1.8781
O 0.3267 4.6806 -0.4104
C -0.4513 -3.2873 -0.0470
S -0.8064 -4.8371 -1.8344
C 0.5149 1.0967 -0.0395
C -0.2566 -2.6186 -1.3000
O 1.2813 0.4888 -0.9719
N -0.0403 0.4029 0.8984
O -0.0027 -1.2626 -1.3911
C 0.8156 3.5447 -0.9053
H -0.6465 -3.1970 1.9560
H 1.4255 3.6256 -1.7867
N -0.2772 -2.6994 1.1667
C -0.3825 3.1329 0.8790
C 1.2329 -0.8911 -1.0255
N -0.4397 4.4398 0.7258
C -0.9787 2.3035 1.8810
N -0.7690 -4.5535 -0.2185
H -1.5878 2.7120 2.6741
SMILES: Nc1nsnc1OC(=O)Oc1nncc2nocc12

16
C4H5Cl2N3O2
H 1.6006 -1.7763 -0.3852
Cl -1.3110 -1.9444 0.1030
N 2.0206 -1.0681 -0.9681
C 0.4318 1.8685 -1.8136
O 1.3536 0.9187 -2.0529
H -2.0518 0.2507 0.5734
H -2.6138 -0.9535 2.5229
O -0.0528 0.1639 1.0736
C -1.3335 -0.3642 1.1068
Cl 0.2933 3.0936 -2.9685
C 0.3298 0.6213 -0.1458
N -0.2264 1.7545 -0.7148
H 2.9942 -0.9376 -0.7377
N -1.6881 -0.5619 2.4422
C 1.2756 0.0914 -0.9505
H -1.0222 -1.1567 2.9152
SMILES: Nc1oc(Cl)nc1O[C@H](N)Cl